# Tautomeric equilibria (calculated, isolated molecules, 298.15 K, machine-learned potential, ±0.5 kcal/mol)

tautomer A: tautomer B | ΔH (A to B) (kcal/mol) | ΔG (A to B) (kcal/mol) | B at equilibrium (%)
C#CCNC(=O)C(S)CN: C#CCNC(O)C(S)C=N | 23.1 | 23.3 | <1
C#CCNC(=O)C(S)CN: C#CCNC(O)C(=S)CN | 28.1 | 28.1 | <1
C#CCNC(=O)C(S)CN: C#CCNC(O)C(S)=CN | 21.8 | 21.8 | <1
C#CCNC(=O)C(S)CN: C#CCNC(O)=C(S)CN | 19.4 | 19.4 | <1